Deprotonation enthalpies of NC(=O)c1csc(-c2ccccc2)n1, computed (isolated molecules, 298.15 K, machine-learned potential, ±2 kJ/mol)

ion formed,atom,deprotonation enthalpy (kJ/mol)
[NH-]C(=O)c1csc(-c2ccccc2)n1,N,1498